Calculated bond lengths and angles (isolated molecules, atoms numbered as in the SMILES, hydrogens last):

**COC/C=C\N(C)CF**

bond: length (Å)
C1-O2: 1.410
O2-C3: 1.427
C3-C4: 1.500
C4=C5: 1.344
C5-N6: 1.389
N6-C7: 1.453
N6-C8: 1.404
C8-F9: 1.411
C1-H10: 1.093
C1-H11: 1.095
C1-H12: 1.086
C3-H13: 1.087
C3-H14: 1.094
C4-H15: 1.082
C5-H16: 1.083
C7-H17: 1.088
C7-H18: 1.092
C7-H19: 1.088
C8-H20: 1.088
C8-H21: 1.085

angle: value (degrees)
C1-O2-C3: 112.3
O2-C3-C4: 114.6
C3-C4-C5: 128.4
C4-C5-N6: 131.1
C5-N6-C7: 116.3
C5-N6-C8: 122.0
C7-N6-C8: 116.2
N6-C8-F9: 112.2

**COC/C=C/N(C)CNC(C)=O**

bond: length (Å)
C1-O2: 1.409
O2-C3: 1.420
C3-C4: 1.494
C4=C5: 1.342
C5-N6: 1.385
N6-C7: 1.449
N6-C8: 1.443
C8-N9: 1.451
N9-C10: 1.365
C10-C11: 1.509
C10=O12: 1.218
C1-H13: 1.086
C1-H14: 1.096
C1-H15: 1.092
C3-H16: 1.089
C3-H17: 1.098
C4-H18: 1.082
C5-H19: 1.086
C7-H20: 1.086
C7-H21: 1.088
C7-H22: 1.096
C8-H23: 1.089
C8-H24: 1.086
N9-H25: 1.004
C11-H26: 1.089
C11-H27: 1.086
C11-H28: 1.088

angle: value (degrees)
C1-O2-C3: 112.4
O2-C3-C4: 113.6
C3-C4-C5: 121.7
C4-C5-N6: 127.4
C5-N6-C7: 116.9
C5-N6-C8: 115.5
C7-N6-C8: 115.2
N6-C8-N9: 114.5
C8-N9-C10: 122.0
N9-C10-C11: 115.3
N9-C10-O12: 122.5
C11-C10-O12: 122.1